Bond dissociation enthalpies (computed, isolated molecules, 298.15 K, ±0.6 kcal/mol):

**CS(=O)(=O)OCCC1CC1**

bond: radicals formed; bond dissociation enthalpy (kcal/mol)
C-S: methyl radical, [CH3] + O=[S](=O)OCCC1CC1; 78.1
O-S: C[S](=O)=O + [O]CCC1CC1; 81.7
C-O: CS([O])(=O)=O + [CH2]CC1CC1; 88.7
C-C: [CH2]OS(C)(=O)=O + [CH2]C1CC1; 88.2
C-C: [CH2]COS(C)(=O)=O + [CH]1CC1; 99.9
C-H: [CH2]S(=O)(=O)OCCC1CC1 + hydrogen atom, [H]; 105.2
C-H: CS(=O)(=O)O[CH]CC1CC1 + hydrogen atom, [H]; 99.9
C-H: CS(=O)(=O)OC[CH]C1CC1 + hydrogen atom, [H]; 96.5
C-H: CS(=O)(=O)OCC[C]1CC1 + hydrogen atom, [H]; 106.6
C-H: CS(=O)(=O)OCCC1[CH]C1 + hydrogen atom, [H]; 108.9

**CC(C)(C)c1ccnc(C(F)(F)F)n1**

C-C: methyl radical, [CH3] + C[C](C)c1ccnc(C(F)(F)F)n1; 76.0
C-C: tert-butyl radical, C[C](C)C + FC(F)(F)c1n[c]ccn1; 98.4
C-C: CC(C)(C)c1ccn[c]n1 + F[C](F)F; 103.5
C-F: CC(C)(C)c1ccnc([C](F)F)n1 + fluorine atom, [F]; 118.3
C-H: [CH2]C(C)(C)c1ccnc(C(F)(F)F)n1 + hydrogen atom, [H]; 102.7
C-H: CC(C)(C)c1[c]cnc(C(F)(F)F)n1 + hydrogen atom, [H]; 113.8
C-H: CC(C)(C)c1c[c]nc(C(F)(F)F)n1 + hydrogen atom, [H]; 107.6

**CSc1ccc2cc(Cc3ccccc3)oc2c1**

C-S: methyl radical, [CH3] + [S]c1ccc2cc(Cc3ccccc3)oc2c1; 65.2
C-S: C[S] + [c]1ccc2cc(Cc3ccccc3)oc2c1; 86.5
C-C: CSc1ccc2c[c]oc2c1 + benzyl radical, [CH2]c1ccccc1; 100.8
C-C: [CH2]c1cc2ccc(SC)cc2o1 + phenyl radical, [c]1ccccc1; 86.8
C-H: [CH2]Sc1ccc2cc(Cc3ccccc3)oc2c1 + hydrogen atom, [H]; 93.7
C-H: CSc1[c]cc2cc(Cc3ccccc3)oc2c1 + hydrogen atom, [H]; 113.0
C-H: CSc1c[c]c2cc(Cc3ccccc3)oc2c1 + hydrogen atom, [H]; 113.3
C-H: CSc1ccc2[c]c(Cc3ccccc3)oc2c1 + hydrogen atom, [H]; 120.6
C-H: CSc1ccc2cc([CH]c3ccccc3)oc2c1 + hydrogen atom, [H]; 79.4
C-H: CSc1ccc2cc(Cc3[c]cccc3)oc2c1 + hydrogen atom, [H]; 112.9
C-H: CSc1ccc2cc(Cc3c[c]ccc3)oc2c1 + hydrogen atom, [H]; 112.7
C-H: CSc1ccc2cc(Cc3cc[c]cc3)oc2c1 + hydrogen atom, [H]; 112.9
C-H: CSc1[c]c2oc(Cc3ccccc3)cc2cc1 + hydrogen atom, [H]; 114.5

**FC(F)(F)c1ccc(CCCl)cc1**

C-F: fluorine atom, [F] + F[C](F)c1ccc(CCCl)cc1; 119.2
C-C: F[C](F)F + ClCCc1cc[c]cc1; 110.7
C-C: FC(F)(F)c1cc[c]cc1 + [CH2]CCl; 102.9
C-C: [CH2]c1ccc(C(F)(F)F)cc1 + [CH2]Cl; 76.4
C-Cl: [CH2]Cc1ccc(C(F)(F)F)cc1 + chlorine atom, [Cl]; 85.0
C-H: FC(F)(F)c1[c]cc(CCCl)cc1 + hydrogen atom, [H]; 114.2
C-H: FC(F)(F)c1c[c]c(CCCl)cc1 + hydrogen atom, [H]; 113.2
C-H: FC(F)(F)c1ccc([CH]CCl)cc1 + hydrogen atom, [H]; 88.5
C-H: FC(F)(F)c1ccc(C[CH]Cl)cc1 + hydrogen atom, [H]; 98.0

**CC(=O)OC(CO)NC(=O)c1ccccc1**

C-C: methyl radical, [CH3] + O=[C]OC(CO)NC(=O)c1ccccc1; 95.2
C-O: acetyl radical, C[C]=O + [O]C(CO)NC(=O)c1ccccc1; 99.6
C-O: CC([O])=O + O=C(N[CH]CO)c1ccccc1; 86.3
C-C: CC(=O)O[CH]NC(=O)c1ccccc1 + [CH2]O; 87.0
C-O: [CH2]C(NC(=O)c1ccccc1)OC(C)=O + hydroxyl radical, [OH]; 97.8
C-N: CC(=O)O[CH]CO + [NH]C(=O)c1ccccc1; 99.1
C-N: CC(=O)OC([NH])CO + O=[C]c1ccccc1; 99.1
C-C: CC(=O)OC(CO)N[C]=O + phenyl radical, [c]1ccccc1; 102.4
C-H: [CH2]C(=O)OC(CO)NC(=O)c1ccccc1 + hydrogen atom, [H]; 98.6
C-H: CC(=O)O[C](CO)NC(=O)c1ccccc1 + hydrogen atom, [H]; 99.4
C-H: CC(=O)OC([CH]O)NC(=O)c1ccccc1 + hydrogen atom, [H]; 95.0
O-H: CC(=O)OC(C[O])NC(=O)c1ccccc1 + hydrogen atom, [H]; 107.5
N-H: CC(=O)OC(CO)[N]C(=O)c1ccccc1 + hydrogen atom, [H]; 107.8
C-H: CC(=O)OC(CO)NC(=O)c1[c]cccc1 + hydrogen atom, [H]; 111.3
C-H: CC(=O)OC(CO)NC(=O)c1c[c]ccc1 + hydrogen atom, [H]; 113.0
C-H: CC(=O)OC(CO)NC(=O)c1cc[c]cc1 + hydrogen atom, [H]; 112.9

**O=C(CCC(=O)C(F)(F)F)c1cccs1**

C-C: O=[C]c1cccs1 + [CH2]CC(=O)C(F)(F)F; 85.7
C-C: [CH2]C(=O)c1cccs1 + [CH2]C(=O)C(F)(F)F; 79.5
C-C: [CH2]CC(=O)c1cccs1 + O=[C]C(F)(F)F; 89.7
C-C: O=[C]CCC(=O)c1cccs1 + F[C](F)F; 85.5
C-F: O=C(CCC(=O)c1cccs1)[C](F)F + fluorine atom, [F]; 117.1
C-C: O=[C]CCC(=O)C(F)(F)F + [c]1cccs1; 106.1
C-H: O=C([CH]CC(=O)C(F)(F)F)c1cccs1 + hydrogen atom, [H]; 94.0
C-H: O=C(C[CH]C(=O)C(F)(F)F)c1cccs1 + hydrogen atom, [H]; 92.3
C-H: O=C(CCC(=O)C(F)(F)F)c1[c]ccs1 + hydrogen atom, [H]; 115.3
C-H: O=C(CCC(=O)C(F)(F)F)c1c[c]cs1 + hydrogen atom, [H]; 115.9
C-H: O=C(CCC(=O)C(F)(F)F)c1cc[c]s1 + hydrogen atom, [H]; 117.5

**C=Cc1cccc2cc(Cc3ccccc3)[nH]c12**

C-C: vinyl radical, [CH]=C + [c]1cccc2cc(Cc3ccccc3)[nH]c12; 117.2
C-C: C=Cc1cccc2c[c][nH]c12 + benzyl radical, [CH2]c1ccccc1; 99.4
C-C: [CH2]c1cc2cccc(C=C)c2[nH]1 + phenyl radical, [c]1ccccc1; 88.6
C-H: [CH]=Cc1cccc2cc(Cc3ccccc3)[nH]c12 + hydrogen atom, [H]; 108.7
C-H: C=[C]c1cccc2cc(Cc3ccccc3)[nH]c12 + hydrogen atom, [H]; 101.6
C-H: C=Cc1[c]ccc2cc(Cc3ccccc3)[nH]c12 + hydrogen atom, [H]; 113.2
C-H: C=Cc1c[c]cc2cc(Cc3ccccc3)[nH]c12 + hydrogen atom, [H]; 113.0
C-H: C=Cc1cc[c]c2cc(Cc3ccccc3)[nH]c12 + hydrogen atom, [H]; 113.2
C-H: C=Cc1cccc2[c]c(Cc3ccccc3)[nH]c12 + hydrogen atom, [H]; 119.8
C-H: C=Cc1cccc2cc([CH]c3ccccc3)[nH]c12 + hydrogen atom, [H]; 80.7
C-H: C=Cc1cccc2cc(Cc3[c]cccc3)[nH]c12 + hydrogen atom, [H]; 112.6
C-H: C=Cc1cccc2cc(Cc3c[c]ccc3)[nH]c12 + hydrogen atom, [H]; 112.6
C-H: C=Cc1cccc2cc(Cc3cc[c]cc3)[nH]c12 + hydrogen atom, [H]; 112.9
N-H: C=Cc1cccc2c1[N]C(Cc1ccccc1)=C2 + hydrogen atom, [H]; 90.6

**NN1C(=O)CC(=O)NC1=O**

N-N: amino radical, [NH2] + O=C1CC(=O)NC(=O)[N]1; 84.0
N-H: [NH]N1C(=O)CC(=O)NC1=O + hydrogen atom, [H]; 90.2
C-H: NN1C(=O)[CH]C(=O)NC1=O + hydrogen atom, [H]; 91.0
N-H: NN1C(=O)CC(=O)[N]C1=O + hydrogen atom, [H]; 113.8